Distorted molecules: computed positions (Å) and forces (eV/Å, ±0.009); atoms in the order of the SMILES, hydrogens last

# CC(=O)NCC[C@@H](Cl)C=O

Energy above the relaxed shape: 10.06 eV

20
positions, forces
C -1.49 2.48 -1.17 -3.56 -4.24 -0.70
C -1.12 1.30 -0.42 1.41 -9.83 5.84
O -1.73 0.06 -0.32 2.02 6.80 -1.42
N 0.05 1.31 0.50 -1.13 4.55 -4.38
C 0.60 0.44 1.36 -11.85 -8.51 -9.15
C 1.78 -0.73 0.69 -8.40 0.98 -3.77
C 0.63 -1.51 -0.50 9.60 -7.89 11.61
Cl 1.92 -2.81 -1.24 -0.12 0.55 -0.51
C -0.23 -2.59 -0.20 -2.21 0.33 9.76
O -0.34 -2.72 1.14 0.05 -0.78 -5.49
H -1.34 2.05 -2.17 -0.17 0.90 -0.55
H -2.63 2.40 -0.96 1.78 1.36 -0.61
H -0.88 3.24 -0.92 1.18 2.95 0.57
H 0.75 1.96 0.21 0.03 1.17 -0.46
H -0.31 0.03 1.86 1.32 -1.08 -0.12
H 1.25 0.56 1.89 11.96 5.65 11.43
H 1.81 -1.61 1.17 1.20 -2.37 2.51
H 2.53 -0.31 0.07 1.01 0.43 -0.35
H 0.37 -1.08 -1.18 -4.61 9.19 -13.53
H -1.02 -3.05 -0.78 0.47 -0.16 -0.71

# CO[C@H]1CC[C@H](N)CC1

Energy above the relaxed shape: 1.24 eV

24
positions, forces
C -2.34 -0.89 -2.30 0.98 0.10 -1.86
O -2.27 -0.37 -1.05 1.79 1.97 2.26
C -0.90 0.07 -0.72 0.39 -1.52 0.71
C -0.89 0.98 0.49 -5.17 1.28 -0.52
C 0.44 1.41 0.91 0.63 0.68 3.75
C 1.27 0.22 1.38 0.97 -0.15 -3.26
N 2.59 0.65 1.74 1.11 1.84 1.62
C 1.33 -0.77 0.13 1.12 2.60 0.50
C -0.04 -1.17 -0.35 -0.78 2.05 2.26
H -3.35 -1.06 -2.55 -0.97 -0.33 -0.13
H -1.93 -0.18 -3.05 -0.11 -0.23 0.11
H -1.76 -1.80 -2.38 0.06 -0.46 -0.20
H -0.37 0.59 -1.53 -0.65 -0.07 -0.43
H -1.54 0.50 1.29 1.03 0.36 -0.73
H -1.57 1.88 0.15 1.35 -1.38 0.80
H 0.41 2.12 1.85 -0.37 -0.94 -1.75
H 0.88 1.97 0.13 1.04 0.40 -0.82
H 0.82 -0.29 2.17 -1.33 -0.81 1.38
H 3.24 -0.12 1.94 -0.69 0.76 0.20
H 2.58 1.41 2.54 0.11 -2.40 -2.07
H 1.99 -1.59 0.36 0.00 -0.62 0.08
H 1.87 -0.18 -0.68 -0.60 -0.68 0.80
H 0.09 -1.80 -1.12 0.11 -2.26 -2.83
H -0.59 -1.68 0.44 -0.02 -0.20 0.14